Bond dissociation enthalpies (calculated, isolated molecules, 298.15 K, machine-learned potential, ±2 kJ/mol)

CSCNS(=O)(=O)CSC:

| bond | radicals formed | bond dissociation enthalpy (kJ/mol) |
| --- | --- | --- |
| C-S | CSCN[S](=O)=O + [CH2]SC | 283.2 |
| C-S | C[S] + [CH2]NS(=O)(=O)CSC | 288.2 |
| N-S | CSC[NH] + CSC[S](=O)=O | 314.2 |
| C-S | [CH2]S(=O)(=O)NCSC + C[S] | 316.7 |
| C-S | [CH3] + CSCS(=O)(=O)NC[S] | 317.2 |
| C-S | CSCNS(=O)(=O)C[S] + [CH3] | 318.3 |
| C-N | [CH2]SC + CSCS([NH])(=O)=O | 354.9 |
| C-H | CS[CH]NS(=O)(=O)CSC + [H] | 392.1 |
| C-H | CS[CH]S(=O)(=O)NCSC + [H] | 397.2 |
| C-H | [CH2]SCS(=O)(=O)NCSC + [H] | 399.8 |
| C-H | [CH2]SCNS(=O)(=O)CSC + [H] | 401.9 |
| N-H | CSC[N]S(=O)(=O)CSC + [H] | 426.2 |

CCCC(=O)C=CCCc1ccccc1:

| bond | radicals formed | bond dissociation enthalpy (kJ/mol) |
| --- | --- | --- |
| C-C | [CH2]C=CC(=O)CCC + [CH2]c1ccccc1 | 254.9 |
| C-C | [CH2]CC + O=[C]C=CCCc1ccccc1 | 350.8 |
| C-H | CCCC(=O)C=C[CH]Cc1ccccc1 + [H] | 351.1 |
| C-C | [CH2]C + [CH2]C(=O)C=CCCc1ccccc1 | 353.6 |
| C-H | CCCC(=O)C=CC[CH]c1ccccc1 + [H] | 370.2 |
| C-C | [CH3] + [CH2]CC(=O)C=CCCc1ccccc1 | 375.6 |
| C-H | CC[CH]C(=O)C=CCCc1ccccc1 + [H] | 387.7 |
| C-C | CCC[C]=O + [CH]=CCCc1ccccc1 | 406.7 |
| C-H | C[CH]CC(=O)C=CCCc1ccccc1 + [H] | 410.6 |
| C-H | [CH2]CCC(=O)C=CCCc1ccccc1 + [H] | 425.1 |
| C-C | [CH]=CC(=O)CCC + [CH2]Cc1ccccc1 | 428.3 |
| C-C | [CH2]CC=CC(=O)CCC + [c]1ccccc1 | 434.4 |
| C-H | CCCC(=O)C=[C]CCc1ccccc1 + [H] | 448.3 |
| C-H | CCCC(=O)[C]=CCCc1ccccc1 + [H] | 450.1 |
| C-H | CCCC(=O)C=CCCc1c[c]ccc1 + [H] | 471.3 |
| C-H | CCCC(=O)C=CCCc1[c]cccc1 + [H] | 471.3 |
| C-H | CCCC(=O)C=CCCc1cc[c]cc1 + [H] | 472.4 |